Heats of reaction, calculated (isolated molecules, 298.15 K, ±0.02 eV)

reaction: type | heat of reaction (eV) | Gibbs energy of reaction (eV) | log10 K
- C1CCC(C2CC2)OC1 + chlorine (ClCl) = ClC1(C2CCCCO2)CC1 + hydrogen chloride (Cl): chlorination of a saturated carbon | -1.301 | -1.263 | 21.4
- C1CCC(C2CC2)OC1 + hydrogen ([H][H]) = CC(C)C1CCCCO1: opening of the three-membered ring with hydrogen | -1.620 | -1.273 | 21.5
- C=C(C=CN)N(C)C + hydrogen chloride (Cl) = CN(C)C(C=CN)CCl: addition of hydrogen chloride to the C=C bond | -0.235 | 0.196 | -3.3
- C=C(C=CN)N(C)C + chlorine (ClCl) = C=C(C=CN)N(C)CCl + hydrogen chloride (Cl): chlorination of a saturated carbon | -1.445 | -1.441 | 24.4
- FCSCC(F)(F)F + hydrogen peroxide (OO) = O=S(CF)CC(F)(F)F + water (O): oxidation of the sulfur atom with hydrogen peroxide | -1.890 | -1.827 | 30.9
- FCSCC(F)(F)F + methane (C) = CCSCF + fluoroform (FC(F)F): exchange of groups with methane | 0.292 | 0.208 | -3.5
- CNC(=O)C(N)F + methane (C) = CC(N)F + CNC=O: exchange of groups with methane | 0.165 | 0.080 | -1.3
- CNC(=O)C(N)F + chlorine (ClCl) = NC(F)C(=O)NCCl + hydrogen chloride (Cl): chlorination of a saturated carbon | -1.243 | -1.196 | 20.2